Enthalpies of homolysis (computed, gas phase, 298.15 K, machine-learned potential, ±0.02 eV):

C#Cc1cc(C(=O)OC)n[nH]1

| bond | radicals formed | enthalpy of homolysis (eV) |
| --- | --- | --- |
| C-O | C#Cc1cc(C([O])=O)n[nH]1 + methyl radical, [CH3] | 3.830 |
| C-H | C#Cc1cc(C(=O)O[CH2])n[nH]1 + hydrogen atom, [H] | 4.302 |
| C-O | C#Cc1cc([C]=O)n[nH]1 + methoxy radical, C[O] | 4.339 |
| N-H | C#CC1=CC(C(=O)OC)=N[N]1 + hydrogen atom, [H] | 4.604 |
| C-C | C#Cc1c[c]n[nH]1 + CO[C]=O | 4.798 |
| C-H | C#Cc1[c]c(C(=O)OC)n[nH]1 + hydrogen atom, [H] | 5.324 |
| C-H | [C]#Cc1cc(C(=O)OC)n[nH]1 + hydrogen atom, [H] | 5.625 |
| C-C | [C]#C + COC(=O)c1c[c][nH]n1 | 6.346 |

C#Cc1cc(C(C)(C)C)[nH]n1

| bond | radicals formed | enthalpy of homolysis (eV) |
| --- | --- | --- |
| C-C | C#Cc1cc([C](C)C)[nH]n1 + methyl radical, [CH3] | 3.302 |
| N-H | C#CC1=N[N]C(C(C)(C)C)=C1 + hydrogen atom, [H] | 4.375 |
| C-H | C#Cc1cc(C([CH2])(C)C)[nH]n1 + hydrogen atom, [H] | 4.425 |
| C-C | C#Cc1c[c][nH]n1 + tert-butyl radical, C[C](C)C | 4.682 |
| C-H | C#Cc1[c]c(C(C)(C)C)[nH]n1 + hydrogen atom, [H] | 5.242 |
| C-H | [C]#Cc1cc(C(C)(C)C)[nH]n1 + hydrogen atom, [H] | 5.647 |
| C-C | [C]#C + CC(C)(C)c1c[c]n[nH]1 | 6.222 |

C#Cc1cc(C(C)=O)n[nH]1

| bond | radicals formed | enthalpy of homolysis (eV) |
| --- | --- | --- |
| C-C | C#Cc1cc([C]=O)n[nH]1 + methyl radical, [CH3] | 3.808 |
| C-H | C#Cc1cc(C([CH2])=O)n[nH]1 + hydrogen atom, [H] | 4.159 |
| C-C | C#Cc1c[c]n[nH]1 + acetyl radical, C[C]=O | 4.513 |
| N-H | C#CC1=CC(C(C)=O)=N[N]1 + hydrogen atom, [H] | 4.599 |
| C-H | C#Cc1[c]c(C(C)=O)n[nH]1 + hydrogen atom, [H] | 5.325 |
| C-H | [C]#Cc1cc(C(C)=O)n[nH]1 + hydrogen atom, [H] | 5.636 |
| C-C | [C]#C + CC(=O)c1c[c][nH]n1 | 6.340 |

C#Cc1cc(C(N)=O)[nH]n1

| bond | radicals formed | enthalpy of homolysis (eV) |
| --- | --- | --- |
| C-N | C#Cc1cc([C]=O)[nH]n1 + amino radical, [NH2] | 4.400 |
| N-H | C#CC1=N[N]C(C(N)=O)=C1 + hydrogen atom, [H] | 4.486 |
| C-C | C#Cc1c[c][nH]n1 + N[C]=O | 4.753 |
| N-H | C#Cc1cc(C([NH])=O)[nH]n1 + hydrogen atom, [H] | 4.883 |
| C-H | C#Cc1[c]c(C(N)=O)[nH]n1 + hydrogen atom, [H] | 5.238 |
| C-H | [C]#Cc1cc(C(N)=O)[nH]n1 + hydrogen atom, [H] | 5.696 |
| C-C | [C]#C + NC(=O)c1c[c]n[nH]1 | 6.231 |

C#Cc1cc(C(N)=O)n[nH]1

| bond | radicals formed | enthalpy of homolysis (eV) |
| --- | --- | --- |
| C-N | C#Cc1cc([C]=O)n[nH]1 + amino radical, [NH2] | 4.444 |
| N-H | C#CC1=CC(C(N)=O)=N[N]1 + hydrogen atom, [H] | 4.553 |
| C-C | C#Cc1c[c]n[nH]1 + N[C]=O | 4.700 |
| N-H | C#Cc1cc(C([NH])=O)n[nH]1 + hydrogen atom, [H] | 5.005 |
| C-H | C#Cc1[c]c(C(N)=O)n[nH]1 + hydrogen atom, [H] | 5.338 |
| C-H | [C]#Cc1cc(C(N)=O)n[nH]1 + hydrogen atom, [H] | 5.633 |
| C-C | [C]#C + NC(=O)c1c[c][nH]n1 | 6.348 |

C#Cc1cc(C2CC2)[nH]n1

| bond | radicals formed | enthalpy of homolysis (eV) |
| --- | --- | --- |
| C-H | C#Cc1cc([C]2CC2)[nH]n1 + hydrogen atom, [H] | 4.260 |
| N-H | C#CC1=N[N]C(C2CC2)=C1 + hydrogen atom, [H] | 4.324 |
| C-H | C#Cc1cc(C2[CH]C2)[nH]n1 + hydrogen atom, [H] | 4.711 |
| C-C | C#Cc1c[c][nH]n1 + [CH]1CC1 | 5.215 |
| C-H | C#Cc1[c]c(C2CC2)[nH]n1 + hydrogen atom, [H] | 5.251 |
| C-H | [C]#Cc1cc(C2CC2)[nH]n1 + hydrogen atom, [H] | 5.653 |
| C-C | [C]#C + [c]1cc(C2CC2)[nH]n1 | 6.216 |